# Isomers (calculated, gas phase, 298.15 K)

## C11H9N3OS (±1.1 kJ/mol)

isomer,relative enthalpy (kJ/mol)
N#C[C@@H]1C[C@@H](C#Cc2ccon2)S[C@H]2N[C@@H]12,1.9
N#C[C@@H]1C[C@H](C#Cc2ccon2)S[C@H]2N[C@@H]12,0.0
N#C[C@@H]1C[C@H](C#Cc2ccon2)S[C@@H]2N[C@H]12,4.0

## C6H12BrNO3S (±2 kJ/mol)

isomer,relative enthalpy (kJ/mol)
NS(=O)(=O)[C@@H]1CCCO[C@H](Br)C1,62.5
CC(=O)N[C@@H](Br)CCS(C)(=O)=O,0.0